## Computed heats of reaction (isolated molecules, 298.15 K, ±3 kJ/mol)

reaction: type, ΔH (kJ/mol), Gibbs energy of reaction (kJ/mol)
oxiranylcyclohexane (C1CCC(C2CO2)CC1) + chlorine (ClCl) ⇌ ClC1CCC(C2CO2)CC1 + hydrogen chloride (Cl): chlorination of a saturated carbon, -135, -133
oxiranylcyclohexane (C1CCC(C2CO2)CC1) + chlorine (ClCl) ⇌ ClC1(C2CO2)CCCCC1 + hydrogen chloride (Cl): chlorination of a saturated carbon, -132, -127
oxiranylcyclohexane (C1CCC(C2CO2)CC1) + water (O) ⇌ OCC(O)C1CCCCC1: opening of the epoxide with water, -88, -44
CCN1CCC(F)CC1 + chlorine (ClCl) ⇌ CC(Cl)N1CCC(F)CC1 + hydrogen chloride (Cl): chlorination of a saturated carbon, -150, -147
CCN1CCC(F)CC1 + chlorine (ClCl) ⇌ CCN1CCC(F)CC1Cl + hydrogen chloride (Cl): chlorination of a saturated carbon, -151, -148
CCN1CCC(F)CC1 + methane (C) ⇌ ethane (CC) + CN1CCC(F)CC1: exchange of groups with methane, 14, 11
CCn1nnnc1F + methane (C) ⇌ ethane (CC) + Cn1nnnc1F: exchange of groups with methane, 21, 16
CCn1nnnc1F + chlorine (ClCl) ⇌ CC(Cl)n1nnnc1F + hydrogen chloride (Cl): chlorination of a saturated carbon, -111, -107
CCn1nnnc1F + chlorine (ClCl) ⇌ Fc1nnnn1CCCl + hydrogen chloride (Cl): chlorination of a saturated carbon, -111, -107
C=CC(O)CN + hydrogen bromide (Br) ⇌ CC(Br)C(O)CN: addition of hydrogen bromide to the C=C bond, -83, -38
C=CC(O)CN + water (O) ⇌ CC(O)C(O)CN: addition of water to the C=C bond, -63, -14
C=CC(O)CN + bromine (BrBr) ⇌ NCC(O)C(Br)CBr: addition of bromine to the C=C bond, -117, -70
C=CC(O)CN + hydrogen chloride (Cl) ⇌ CC(Cl)C(O)CN: addition of hydrogen chloride to the C=C bond, -77, -33
C#CCC1=NCCO1 + hydrogen ([H][H]) ⇌ C=CCC1=NCCO1: hydrogenation of the C#C bond to C=C, -176, -139
C#CCC1=NCCO1 + chlorine (ClCl) ⇌ C#CC(Cl)C1=NCCO1 + hydrogen chloride (Cl): chlorination of a saturated carbon, -97, -94
C#CCC1=NCCO1 + hydrogen ([H][H]) ⇌ C#CCC1NCCO1: hydrogenation of the C=N bond, -54, -15
C#CCC1=NCCO1 + methane (C) ⇌ propyne (C#CC) + CC1=NCCO1: exchange of groups with methane, -6, -11
CSCC(=O)CC(C)C + hydrogen ([H][H]) ⇌ CSCC(O)CC(C)C: hydrogenation of the C=O bond, -61, -24
CSCC(=O)CC(C)C + methylamine (CN) ⇌ CN=C(CSC)CC(C)C + water (O): imine formation with methylamine, 0, 6
CSCC(=O)CC(C)C + methane (C) ⇌ ethane (CC) + CCCC(=O)CSC: exchange of groups with methane, 18, 14
CSCC(=O)CC(C)C + hydroxylamine (NO) ⇌ CSCC(CC(C)C)=NO + water (O): oxime formation, -44, -38
C1CC2ONCC2N1 + chlorine (ClCl) ⇌ ClC1CC2ONCC2N1 + hydrogen chloride (Cl): chlorination of a saturated carbon, -147, -146
C1CC2ONCC2N1 + chlorine (ClCl) ⇌ ClC1NOC2CCNC12 + hydrogen chloride (Cl): chlorination of a saturated carbon, -130, -127
COCC=C=CC1CC1 + hydrogen chloride (Cl) ⇌ COCCC(Cl)=CC1CC1: addition of hydrogen chloride to the C=C bond, -119, -74
COCC=C=CC1CC1 + hydrogen ([H][H]) ⇌ COCC=C=CC(C)C: opening of the three-membered ring with hydrogen, -160, -125
COCC=C=CC1CC1 + hydrogen bromide (Br) ⇌ COCCC(Br)=CC1CC1: addition of hydrogen bromide to the C=C bond, -126, -79
COCC=C=CC1CC1 + hydrogen chloride (Cl) ⇌ COCC=C(Cl)CC1CC1: addition of hydrogen chloride to the C=C bond, -111, -64
CC(C)CN=CS + methane (C) ⇌ propane (CCC) + CCN=CS: exchange of groups with methane, 21, 12
CC(C)CN=CS + hydrogen ([H][H]) ⇌ CC(C)CNCS: hydrogenation of the C=N bond, -80, -45
CC(C)CN=CS + chlorine (ClCl) ⇌ CC(C)C(Cl)N=CS + hydrogen chloride (Cl): chlorination of a saturated carbon, -137, -133
CC(C)CN=CS + chlorine (ClCl) ⇌ CC(CCl)CN=CS + hydrogen chloride (Cl): chlorination of a saturated carbon, -123, -120
O=Cc1coc(CO)n1 + nitric acid (O[N+](=O)[O-]) ⇌ O=Cc1nc(CO)oc1[N+](=O)[O-] + water (O): nitration of the aromatic ring with nitric acid, -74, -69
O=Cc1coc(CO)n1 + methane (C) ⇌ formaldehyde (C=O) + Cc1coc(CO)n1: exchange of groups with methane, 37, 31
O=Cc1coc(CO)n1 + hydrogen peroxide (OO) ⇌ O=C(O)c1coc(CO)n1 + water (O): oxidation of the C(=O)-H group with hydrogen peroxide, -361, -354
O=Cc1coc(CO)n1 + methane (C) ⇌ methanol (CO) + Cc1nc(C=O)co1: exchange of groups with methane, 11, 4
c1cc2c(cn1)NCC2 + chlorine (ClCl) ⇌ ClC1Cc2ccncc2N1 + hydrogen chloride (Cl): chlorination of a saturated carbon, -144, -142
c1cc2c(cn1)NCC2 + chlorine (ClCl) ⇌ Clc1cncc2c1CCN2 + hydrogen chloride (Cl): chlorination of the aromatic ring, -124, -123
c1cc2c(cn1)NCC2 + chlorine (ClCl) ⇌ ClC1CNc2cnccc21 + hydrogen chloride (Cl): chlorination of a saturated carbon, -121, -119
c1cc2c(cn1)NCC2 + nitric acid (O[N+](=O)[O-]) ⇌ O=[N+]([O-])c1nccc2c1NCC2 + water (O): nitration of the aromatic ring with nitric acid, -139, -133